Reaction enthalpies from bond strengths, computed (isolated molecules, 298.15 K, bond dissociation enthalpies in kcal/mol, from a machine-learned potential, ±0.5 kcal/mol):

C=Cc1nnn(C)n1 + [H][H] → C=C + Cn1ncnn1
Broken: C-C in C=Cc1nnn(C)n1 126.4, H-H in [H][H] 104.1
Formed: C-H in C=C 110.5, C-H in Cn1ncnn1 121.3
ΔH = 230.5 - 231.8 = -1.3 kcal/mol

C=Cc1nnncc1C + Br → CBr + C=Cc1ccnnn1
Broken: C-C in C=Cc1nnncc1C 102.3, Br-H in Br 87.2
Formed: C-Br in CBr 70.2, C-H in C=Cc1ccnnn1 110.6
ΔH = 189.5 - 180.8 = 8.7 kcal/mol

C=Cc1snnc1F + ClCl → Fc1nnsc1Cl + C=CCl
Broken: C-C in C=Cc1snnc1F 124.1, Cl-Cl in ClCl 57.8
Formed: C-Cl in Fc1nnsc1Cl 96.7, C-Cl in C=CCl 94.6
ΔH = 181.9 - 191.3 = -9.4 kcal/mol

C=Cn1cnnc1 + [H][H] → c1nnc[nH]1 + C=C
Broken: N-C in C=Cn1cnnc1 100.5, H-H in [H][H] 104.1
Formed: N-H in c1nnc[nH]1 103.4, C-H in C=C 110.5
ΔH = 204.6 - 213.9 = -9.3 kcal/mol